## Conformers, computed (gas phase, atoms numbered as in the SMILES, hydrogens last, from a machine-learned potential, ±0.4 kJ/mol)

### C#C[C@]12C[C@H]1C[C@](C=O)(/N=C/c1nnsn1)C[C@@](Br)(CC)C2

{"conformer": "1", "shape": "C6-C7-C8-O9 24°; C6-C7-N10-C11 -79°; N10-C11-C12-N13 4°; C17-C18-C20-C21 -52°", "delta_e_kj_per_mol": 0.0}
{"conformer": "2", "shape": "C6-C7-C8-O9 8°; C6-C7-N10-C11 -149°; N10-C11-C12-N13 -5°; C17-C18-C20-C21 -175°", "delta_e_kj_per_mol": 0.1}
{"conformer": "3", "shape": "C6-C7-C8-O9 159°; C6-C7-N10-C11 163°; N10-C11-C12-N13 -178°; C17-C18-C20-C21 -175°", "delta_e_kj_per_mol": 1.2}
{"conformer": "4", "shape": "C6-C7-C8-O9 -4°; C6-C7-N10-C11 86°; N10-C11-C12-N13 180°; C17-C18-C20-C21 -176°", "delta_e_kj_per_mol": 1.2}
{"conformer": "5", "shape": "C6-C7-C8-O9 17°; C6-C7-N10-C11 -80°; N10-C11-C12-N13 -175°; C17-C18-C20-C21 -176°", "delta_e_kj_per_mol": 1.3}

### C#C[C@]12C[C@H]1C[C@](C=O)(/N=C\c1nnsn1)C[C@@](Br)(CC)C2

{"conformer": "1", "shape": "C6-C7-C8-O9 -159°; C6-C7-N10-C11 81°; N10-C11-C12-N13 -15°; C17-C18-C20-C21 -54°", "delta_e_kj_per_mol": 0.0}
{"conformer": "2", "shape": "C6-C7-C8-O9 63°; C6-C7-N10-C11 170°; N10-C11-C12-N13 -7°; C17-C18-C20-C21 -50°", "delta_e_kj_per_mol": 1.3}
{"conformer": "3", "shape": "C6-C7-C8-O9 77°; C6-C7-N10-C11 166°; N10-C11-C12-N13 177°; C17-C18-C20-C21 69°", "delta_e_kj_per_mol": 4.8}
{"conformer": "4", "shape": "C6-C7-C8-O9 -102°; C6-C7-N10-C11 162°; N10-C11-C12-N13 9°; C17-C18-C20-C21 -52°", "delta_e_kj_per_mol": 5.4}